Conformers of N#C[C@H](C=O)CN, calculated (isolated molecules, atoms numbered as in the SMILES, hydrogens last, from a machine-learned potential, ±0.4 kJ/mol)

conformer: shape | relative energy (kJ/mol)
1: C2-C3-C4-O5 -129°; C2-C3-C6-N7 -169°; C3-C6-N7-H12 -78° | 0.0
2: C2-C3-C4-O5 -137°; C2-C3-C6-N7 58°; C3-C6-N7-H12 -60° | 0.6
3: C2-C3-C4-O5 -139°; C2-C3-C6-N7 -62°; C3-C6-N7-H12 -170° | 2.9
4: C2-C3-C4-O5 -141°; C2-C3-C6-N7 62°; C3-C6-N7-H12 -159° | 3.1
5: C2-C3-C4-O5 -16°; C2-C3-C6-N7 56°; C3-C6-N7-H12 59° | 6.1